Computed positions (Å) and forces (kcal/mol/Å, ±0.2), distorted molecules. Atoms in the order of the SMILES, hydrogens last

CC(=O)[C@H]1N[C@H]1Cc1ccccc1

Energy above the relaxed shape: 9.2 kcal/mol

atom	x (Å)	y (Å)	z (Å)	Fx (kcal/mol/Å)	Fy (kcal/mol/Å)	Fz (kcal/mol/Å)
C1	1.016	-1.895	1.872	-48.0	16.6	34.7
C2	-0.297	-1.107	2.020	-2.9	43.5	27.0
O3	-0.442	-0.164	2.832	11.2	-45.5	-33.5
C4	-1.416	-1.449	1.080	9.3	-7.9	12.1
N5	-2.750	-0.864	1.316	11.4	-19.5	-33.9
C6	-1.932	-0.369	0.176	-17.5	-28.2	22.0
C7	-1.406	1.015	0.182	19.5	13.5	-39.5
C8	-0.146	1.060	-0.712	-11.7	-0.1	-2.2
C9	1.127	1.165	-0.140	-15.3	0.0	-13.5
C10	2.264	1.168	-0.943	13.5	-5.4	23.0
C11	2.146	1.058	-2.306	8.6	9.7	-6.8
C12	0.885	1.001	-2.870	-3.9	-18.8	-54.1
C13	-0.262	0.936	-2.121	31.6	14.8	53.5
H14	1.343	-1.758	0.889	15.5	0.1	-35.5
H15	0.750	-2.925	2.060	6.6	-9.9	-0.9
H16	1.718	-1.517	2.592	7.0	-0.2	4.4
H17	-1.408	-2.498	0.778	-2.0	9.4	-6.5
H18	-2.601	-0.236	2.063	0.7	23.7	25.8
H19	-2.272	-0.774	-0.759	-3.8	4.4	-8.4
H20	-2.172	1.704	-0.237	9.6	-9.1	8.9
H21	-1.130	1.321	1.170	-1.0	5.0	12.9
H22	1.198	1.256	0.923	3.3	0.9	11.6
H23	3.254	1.202	-0.471	-10.7	2.4	-5.8
H24	3.037	1.094	-2.919	-3.0	-2.6	-1.8
H25	0.782	0.883	-3.979	5.1	6.6	24.9
H26	-1.206	0.881	-2.553	-33.0	-3.6	-18.2

O=C(O)/C=C\C(=O)Cc1ccncc1

Energy above the relaxed shape: 107.3 kcal/mol

atom	x (Å)	y (Å)	z (Å)	Fx (kcal/mol/Å)	Fy (kcal/mol/Å)	Fz (kcal/mol/Å)
O1	4.229	-1.883	1.793	133.1	2.1	88.9
C2	3.311	-1.821	1.120	-82.4	126.8	-51.4
O3	2.681	-2.821	0.766	24.7	-118.9	20.6
C4	2.773	-0.348	0.766	-127.8	-121.1	-89.9
C5	1.563	-0.073	-0.029	171.9	67.8	116.8
C6	0.738	-0.907	-0.708	-100.7	-73.3	-80.0
O7	0.675	-2.168	-0.760	11.9	54.8	11.6
C8	-0.332	-0.087	-1.580	48.6	-28.0	-47.8
C9	-1.388	0.558	-0.727	178.9	140.6	-147.1
C10	-2.006	-0.104	0.088	-206.0	-122.0	202.6
C11	-3.068	0.549	0.939	35.5	79.3	43.5
N12	-3.171	1.955	1.047	51.6	-87.5	-73.8
C13	-2.225	2.606	0.061	-103.7	-19.9	111.1
C14	-1.307	2.031	-0.645	25.5	-39.6	-75.8
H15	1.939	-2.785	0.259	-84.0	22.6	-61.2
H16	3.381	0.249	1.278	44.6	77.5	35.1
H17	1.467	1.020	-0.119	-14.5	-14.8	-4.3
H18	0.301	0.690	-2.191	-31.1	-29.6	26.1
H19	-0.725	-0.858	-2.338	7.3	28.3	27.8
H20	-2.031	-1.186	0.340	14.3	15.0	-25.4
H21	-3.551	0.016	1.838	11.6	12.6	-44.8
H22	-2.450	3.599	0.162	5.3	57.9	-5.7
H23	-0.700	2.680	-1.356	-14.3	-30.6	22.8

Cc1ccc(-c2cc(CCO)[nH]n2)cc1

Energy above the relaxed shape: 21.7 kcal/mol

atom	x (Å)	y (Å)	z (Å)	Fx (kcal/mol/Å)	Fy (kcal/mol/Å)	Fz (kcal/mol/Å)
C1	-3.435	4.170	-0.018	52.7	104.9	-117.5
C2	-2.473	3.104	-0.079	7.8	-43.8	27.5
C3	-1.732	2.677	-1.178	-3.3	5.8	-2.9
C4	-0.936	1.539	-1.108	-0.5	1.7	1.2
C5	-0.857	0.795	0.068	-0.1	-0.7	0.4
C6	-0.012	-0.402	0.148	-0.2	0.5	-0.4
C7	0.801	-0.975	-0.860	-0.2	-0.1	0.2
C8	1.383	-2.076	-0.271	0.3	-0.4	-0.4
C9	2.328	-3.101	-0.804	0.3	0.3	-0.1
C10	3.531	-3.332	0.090	0.3	0.1	0.3
O11	3.060	-3.920	1.301	0.0	-0.2	0.5
N12	0.911	-2.110	0.995	-0.5	0.2	0.7
N13	0.069	-1.104	1.278	0.5	-0.3	0.0
C14	-1.597	1.220	1.174	1.0	0.1	2.6
C15	-2.389	2.356	1.097	12.1	-13.2	1.7
H16	-2.983	5.026	-0.896	-27.8	-46.1	49.0
H17	-3.432	4.817	0.798	-5.4	7.9	41.0
H18	-4.371	4.033	-0.466	-35.7	-16.3	-2.2
H19	-1.775	3.241	-2.100	-0.6	0.3	-0.1
H20	-0.371	1.234	-1.978	-0.2	0.5	0.2
H21	0.945	-0.644	-1.873	0.0	0.0	0.0
H22	1.816	-4.055	-0.942	0.0	-0.1	0.0
H23	2.674	-2.773	-1.784	-0.1	-0.1	0.1
H24	4.032	-2.383	0.296	0.0	-0.2	-0.2
H25	4.235	-4.004	-0.405	0.0	0.2	-0.2
H26	3.802	-4.030	1.898	-0.3	0.0	-0.3
H27	1.188	-2.764	1.707	0.0	0.1	-0.2
H28	-1.539	0.651	2.091	0.3	-0.5	0.2
H29	-2.953	2.671	1.967	-0.3	-0.6	-1.0

CP(C)[C@H](Cl)Cc1cccs1

Energy above the relaxed shape: 114.7 kcal/mol

atom	x (Å)	y (Å)	z (Å)	Fx (kcal/mol/Å)	Fy (kcal/mol/Å)	Fz (kcal/mol/Å)
C1	-1.150	0.528	-1.227	-70.6	58.5	40.3
P2	-1.601	-0.470	0.329	5.7	21.6	-35.3
C3	-3.128	0.454	0.747	-18.4	-76.1	-42.5
C4	-0.463	0.303	1.571	-35.1	-149.5	4.0
Cl5	-0.358	1.907	1.785	24.2	95.7	-2.0
C6	0.791	-0.647	1.561	113.0	423.6	-23.4
C7	1.634	-0.414	0.317	-24.6	66.7	52.1
C8	1.758	-1.284	-0.615	-14.2	-173.7	-104.8
C9	2.436	-0.923	-1.927	-10.4	-7.9	96.8
C10	2.922	0.350	-1.647	-15.9	-26.0	-78.3
S11	2.309	1.173	-0.236	9.0	-39.9	-5.6
H12	-2.113	0.463	-1.904	53.8	-1.6	19.4
H13	-0.175	0.277	-1.615	-2.5	0.4	-11.8
H14	-1.198	1.684	-0.776	11.0	-63.8	-34.2
H15	-3.426	0.033	1.679	-17.8	-8.0	14.5
H16	-2.920	1.436	0.899	7.8	69.8	0.5
H17	-3.881	0.233	-0.085	19.5	12.9	31.7
H18	-1.005	-0.026	2.459	0.7	-7.9	6.4
H19	0.690	-1.502	1.741	-45.0	-289.2	66.6
H20	1.445	0.033	2.403	-29.8	-60.4	-33.4
H21	1.274	-2.481	-0.452	33.4	85.5	-10.4
H22	2.636	-1.683	-2.743	-3.5	35.8	24.0
H23	3.323	0.703	-2.605	9.9	33.5	25.6

N#Cc1ccc(/C=N/CC(F)(F)F)cc1

Energy above the relaxed shape: 12.3 kcal/mol

atom	x (Å)	y (Å)	z (Å)	Fx (kcal/mol/Å)	Fy (kcal/mol/Å)	Fz (kcal/mol/Å)
N1	1.228	3.850	-4.279	1.5	6.8	0.2
C2	0.947	3.166	-3.389	10.0	14.3	-49.2
C3	0.605	2.264	-2.414	-6.5	62.5	152.1
C4	0.544	2.844	-0.996	-0.3	-31.7	-51.0
C5	0.209	2.014	0.064	6.0	17.6	-14.3
C6	-0.069	0.666	-0.153	-1.7	-14.0	-11.0
C7	-0.416	-0.186	0.992	-0.2	-0.9	-0.4
N8	-0.694	-1.418	0.853	0.0	0.4	0.2
C9	-1.012	-2.149	2.054	0.5	-0.7	0.5
C10	-0.059	-3.313	2.218	-0.7	0.0	-0.2
F11	-0.123	-4.168	1.200	0.1	0.1	0.4
F12	1.206	-2.897	2.320	0.4	0.0	0.0
F13	-0.353	-3.988	3.336	0.1	0.1	-0.4
C14	-0.011	0.144	-1.448	-2.4	2.3	20.0
C15	0.320	0.964	-2.511	-4.8	-47.4	-42.6
H16	0.762	3.890	-0.835	0.3	-0.4	-3.0
H17	0.165	2.416	1.068	0.3	0.8	-0.3
H18	-0.421	0.302	1.974	0.0	0.0	0.0
H19	-0.950	-1.549	2.967	-0.1	0.1	0.0
H20	-2.012	-2.574	1.969	-0.2	0.1	-0.1
H21	-0.228	-0.903	-1.599	0.2	0.1	-0.8
H22	0.369	0.571	-3.516	-2.3	-10.1	-0.3

O=C1C=CCCC1

Energy above the relaxed shape: 6.8 kcal/mol

atom	x (Å)	y (Å)	z (Å)	Fx (kcal/mol/Å)	Fy (kcal/mol/Å)	Fz (kcal/mol/Å)
O1	0.988	2.368	1.060	4.7	-1.8	5.3
C2	0.471	1.369	0.599	-13.4	23.5	-17.4
C3	-0.501	1.524	-0.554	25.1	-157.2	39.2
C4	-1.023	0.345	-1.069	7.6	51.8	5.6
C5	-0.673	-1.045	-0.629	2.7	5.2	2.3
C6	0.668	-1.083	0.092	0.1	-0.5	0.5
C7	0.729	-0.007	1.169	-3.9	-0.5	-4.2
H8	-0.735	2.437	-0.872	-21.1	80.6	-28.7
H9	-1.753	0.452	-1.862	-1.5	-3.5	-1.5
H10	-0.666	-1.710	-1.494	-0.1	1.0	-0.2
H11	-1.465	-1.415	0.031	-0.2	0.2	0.3
H12	0.838	-2.066	0.529	0.2	-0.3	0.1
H13	1.465	-0.910	-0.634	0.2	0.1	-0.1
H14	1.685	0.012	1.689	-0.4	1.1	-0.7
H15	-0.049	-0.192	1.918	0.1	0.3	-0.3

C=C[C@H](OC/C=C/[C@@H]1CO1)[S@@](C)=O

Energy above the relaxed shape: 124.0 kcal/mol

atom	x (Å)	y (Å)	z (Å)	Fx (kcal/mol/Å)	Fy (kcal/mol/Å)	Fz (kcal/mol/Å)
C1	0.228	-2.025	-2.527	-106.4	-32.0	6.5
C2	1.353	-1.376	-2.494	-66.5	33.5	153.1
C3	1.718	-0.643	-1.169	46.0	-1.8	-79.9
O4	0.608	-0.506	-0.363	26.1	-12.9	7.1
C5	1.019	-0.365	0.960	85.1	91.0	32.3
C6	-0.073	-0.168	1.863	-16.4	-55.3	-169.8
C7	-1.293	-0.393	1.521	-108.3	25.4	-52.6
C8	-2.477	-0.210	2.460	196.4	170.7	43.3
C9	-2.780	1.191	3.001	-49.0	-122.5	41.4
O10	-2.215	-0.051	3.832	-1.2	41.3	-23.3
S11	2.262	1.098	-1.838	-25.0	-87.9	-53.6
C12	0.625	1.587	-2.235	89.7	67.5	-193.7
O13	2.657	1.815	-0.693	35.9	66.2	82.4
H14	-0.122	-2.531	-3.434	13.2	-1.9	5.8
H15	-0.604	-2.078	-1.720	42.3	13.5	-27.8
H16	1.980	-1.654	-3.162	106.5	-15.1	-101.4
H17	2.719	-1.120	-0.775	-48.7	22.1	0.3
H18	1.806	-1.082	1.263	-19.0	-5.3	-3.7
H19	1.677	0.714	1.201	-32.4	-58.4	-31.2
H20	0.064	-0.087	2.765	48.9	25.5	216.7
H21	-1.617	-0.389	0.417	14.6	-12.9	39.6
H22	-3.172	-0.757	2.272	-193.0	-145.2	-49.4
H23	-2.112	1.949	2.864	37.1	40.1	-5.1
H24	-3.798	1.327	3.440	25.0	8.2	-19.8
H25	0.241	1.030	-3.139	10.7	4.8	26.2
H26	0.903	2.736	-2.852	-27.5	-70.4	54.1
H27	-0.022	1.610	-1.519	-84.1	12.0	102.7

C=C([C@H]1CO1)[N+](=O)[O-]

Energy above the relaxed shape: 5.4 kcal/mol

atom	x (Å)	y (Å)	z (Å)	Fx (kcal/mol/Å)	Fy (kcal/mol/Å)	Fz (kcal/mol/Å)
C1	-1.432	-0.121	-0.962	36.4	-6.9	-0.5
C2	-0.474	0.428	-0.208	-20.0	-15.5	-4.4
C3	0.947	0.030	-0.213	-12.2	26.1	26.3
C4	1.370	-1.223	0.383	-1.8	-35.9	31.8
O5	1.262	-1.040	-1.003	7.4	-25.6	-43.7
N6	-0.878	1.395	0.808	94.5	9.9	18.3
O7	0.066	1.805	1.549	-30.2	-16.9	-22.0
O8	-1.989	1.783	0.864	-59.0	15.1	3.2
H9	-1.137	-0.899	-1.661	-3.3	6.0	1.8
H10	-2.433	0.184	-0.865	-23.0	5.7	1.9
H11	1.663	0.815	-0.180	8.5	15.7	-2.7
H12	0.622	-1.932	0.807	13.1	17.8	-6.8
H13	2.392	-1.344	0.761	-10.3	4.4	-3.2